## Geometry (calculated, gas phase, Å, at the energy minimum)

17
C6H8N2O
H -0.236 -2.741 0.786
C 1.946 2.332 -1.671
N 0.078 -1.947 0.238
H 1.993 3.321 -2.102
C 0.702 0.284 -1.040
H -0.126 2.115 -1.928
H 1.655 -0.062 -0.641
C -1.570 -0.698 1.661
O -0.278 0.300 0.015
C -0.517 -0.889 0.588
H -2.469 -0.285 1.205
C 0.797 1.667 -1.580
N -2.120 -2.952 2.861
H -1.210 0.034 2.384
H 0.375 -0.429 -1.797
C -1.893 -1.944 2.343
H 2.873 1.895 -1.323

Structure: C=CCOC(=N)CC#N

29
C9H18OSi
H -2.415 -2.018 -2.052
H 0.572 1.972 4.352
H -0.362 2.995 1.745
O -1.870 -0.117 1.102
C 0.772 -2.164 -2.700
C 1.017 0.410 2.778
H -2.626 -0.329 -1.606
C -0.299 2.039 2.261
H -0.574 -2.200 0.273
H -0.154 1.580 -1.592
H 0.414 -0.302 3.341
H 0.331 1.040 -3.196
C -0.671 -0.174 0.905
H 1.007 -1.381 0.323
H 1.692 2.468 3.070
H 1.826 -2.113 -2.424
C -2.034 -1.010 -2.218
H 1.464 0.922 -1.853
C 0.414 0.820 -2.131
H 0.701 -2.003 -3.777
H 2.030 0.027 2.678
H 0.419 -3.175 -2.491
C 0.275 0.846 1.480
H 0.998 1.153 0.722
C 0.826 1.850 3.302
H -1.277 1.778 2.660
Si -0.232 -0.896 -1.769
H -2.193 -0.758 -3.268
C -0.052 -1.261 0.082

Structure: C[Si](C)(C)CC(=O)C1CCC1

26
C7H17NSi
C -2.134 0.187 1.530
N 1.308 -0.501 -1.050
H -1.557 -1.799 -1.904
H 3.341 -0.093 1.472
H -0.937 2.266 -0.731
C 2.701 -0.469 -0.587
H 3.166 1.366 0.512
H -2.031 -0.678 2.188
H -2.074 -2.461 -0.355
H -1.699 1.047 2.040
H -3.134 -1.363 -1.236
H 1.103 0.257 2.181
C -2.093 -1.570 -0.983
H -1.013 1.252 -2.176
C 1.257 0.497 1.130
H -3.200 0.379 1.401
Si -1.303 -0.120 -0.116
H -2.488 1.684 -1.323
H 1.126 0.359 -1.557
H 0.594 -1.488 0.623
C 2.737 0.383 0.702
C -1.441 1.411 -1.184
C 0.518 -0.480 0.192
H 3.353 -0.090 -1.372
H 3.003 -1.494 -0.368
H 0.897 1.516 0.973

Structure: C[Si](C)(C)[C@@H]1CCCN1

28
C9H14N4O
H -2.681 -2.186 -2.031
N 0.617 3.952 1.693
O -0.229 0.050 -1.753
H 2.265 0.587 -0.084
C -0.135 -0.706 -0.566
C -1.461 -1.353 -0.376
N 1.349 2.935 2.007
C 1.213 -0.210 1.626
C -0.987 -1.661 1.075
H -1.741 -1.685 1.856
H -0.767 0.511 1.131
C 0.653 2.717 -0.039
H 1.085 0.038 2.681
C -1.053 -0.810 -2.606
H -0.348 -2.540 1.142
H -1.836 -0.181 -3.024
H -1.062 -2.887 -1.862
H 0.633 -1.486 -0.694
H 3.012 0.999 1.465
H 0.487 2.279 -1.008
H -0.431 -1.191 -3.414
H 1.760 -1.154 1.573
H -2.184 -0.539 -0.277
N 1.391 2.145 0.922
C -1.653 -1.981 -1.741
C -0.125 -0.349 0.936
C 2.064 0.859 0.952
N 0.163 3.848 0.417

Structure: c1nnnn1CC[C@@H]1C[C@@H]2CCO[C@@H]12

28
C9H14N4O
C 0.247 0.573 -0.960
H -0.822 2.521 -1.488
C -0.839 -0.278 -0.250
H -2.827 -1.718 1.272
H -1.265 1.521 0.700
H 0.759 2.056 0.542
C -2.972 0.312 0.394
O -0.915 -0.937 1.000
C 1.248 1.304 -0.079
H -1.256 -0.935 -1.025
H -3.638 0.973 0.942
N 2.510 -0.800 0.146
H 2.829 0.852 1.339
H -3.533 -0.180 -0.399
C -0.987 1.450 -1.409
C -1.690 0.934 -0.118
N 3.706 -1.868 -1.229
N 3.563 -0.706 -0.681
H 0.771 0.050 -1.759
H 1.315 -0.031 1.615
N 2.757 -2.733 -0.786
C 2.025 -2.045 0.061
C -2.325 -0.756 1.355
C 1.991 0.355 0.856
H 1.963 1.828 -0.713
H -2.350 -0.428 2.392
H 1.164 -2.386 0.609
H -1.428 1.071 -2.328

Structure: c1nnnn1CC[C@@H]1C[C@H]2CCO[C@@H]21

28
C9H14N4O
C 0.434 -1.901 -0.836
O -1.854 0.103 0.276
H -1.636 -3.162 0.585
H 0.258 2.269 -1.122
N 2.539 2.445 1.206
H -1.098 -1.122 1.774
H 2.515 0.222 -0.858
C -0.988 -0.247 -0.785
C -1.958 -1.060 1.100
H 1.394 0.361 -2.207
N 2.304 2.576 2.469
C 0.507 -0.414 -0.409
C 1.254 1.960 -0.807
C -1.096 -1.774 -1.029
H -3.001 -2.391 -0.231
H -1.189 0.420 -1.623
H -2.860 -0.959 1.696
C -1.984 -2.238 0.127
H 0.761 -2.627 -0.094
H -0.635 2.052 1.378
N 1.351 2.233 0.615
H -1.475 -2.098 -1.994
C 0.409 2.232 1.568
H 0.959 -2.095 -1.770
H 1.985 2.594 -1.303
H 0.636 -0.315 0.669
C 1.491 0.488 -1.125
N 0.978 2.447 2.733

Structure: c1nnnn1CC[C@@H]1C[C@H]2CCO[C@H]21